Heats of reaction (calculated, gas phase, 298.15 K, ±0.7 kcal/mol)

reaction,reaction enthalpy (kcal/mol)
CC(C)(CCl)Cc1ccccc1 + ClCl (chlorine) → CC(C)(CCl)Cc1ccccc1Cl + Cl (hydrogen chloride),-29.5
CC(C)(CCl)Cc1ccccc1 + ClCl (chlorine) → CC(C)(CCl)Cc1ccc(Cl)cc1 + Cl (hydrogen chloride),-29.5
CC(C)(CCl)Cc1ccccc1 + O[N+](=O)[O-] (nitric acid) → CC(C)(CCl)Cc1cccc([N+](=O)[O-])c1 + O (water),-31.0
CC(C)(CCl)Cc1ccccc1 + O[N+](=O)[O-] (nitric acid) → CC(C)(CCl)Cc1ccc([N+](=O)[O-])cc1 + O (water),-30.9
CC(C)(CCl)S(C)(=O)=O + ClCl (chlorine) → CC(CCl)(CCl)S(C)(=O)=O + Cl (hydrogen chloride),-26.2
CC(C)(CCl)S(C)(=O)=O + C (methane) → CC (ethane) + CC(CCl)S(C)(=O)=O,5.3
CC(C)(CCl)S(C)(=O)=O + ClCl (chlorine) → CC(C)(C(Cl)Cl)S(C)(=O)=O + Cl (hydrogen chloride),-24.6
CC(C)(CCl)S(C)(=O)=O + O (water) → CC(C)(CO)S(C)(=O)=O + Cl (hydrogen chloride),3.0